# Enthalpies of isomers of C4H7F2NS, calculated (isolated molecules, 298.15 K, ±0.4 kcal/mol)

isomer	relative enthalpy (kcal/mol)
FC(F)[C@H]1CNCS1	0.0
FC(F)[C@H]1CCNS1	5.3
FC(F)[C@H]1CNSC1	6.1
CS/C=N/CC(F)F	7.3
NCC(=S)CC(F)F	9.9
C/N=C(\CS)C(F)F	12.4